Calculated conformers of NC[C@@H]1CC[C@@H](CC(=O)[C@H]2CCNC2)O1 (isolated molecules, atoms numbered as in the SMILES, hydrogens last, from a machine-learned potential, ±0.004 eV)

{"conformer": "1", "shape": "H16-N1-C2-C3 -175°; N1-C2-C3-C4 62°; C5-C6-C7-C8 -180°; C6-C7-C8-O9 43°; C7-C8-C10-C11 75°", "delta_e_ev": 0.000}
{"conformer": "2", "shape": "H16-N1-C2-C3 -60°; N1-C2-C3-C4 -180°; C5-C6-C7-C8 178°; C6-C7-C8-O9 77°; C7-C8-C10-C11 175°", "delta_e_ev": 0.021}
{"conformer": "3", "shape": "H16-N1-C2-C3 65°; N1-C2-C3-C4 178°; C5-C6-C7-C8 -71°; C6-C7-C8-O9 2°; C7-C8-C10-C11 101°", "delta_e_ev": 0.055}
{"conformer": "4", "shape": "H16-N1-C2-C3 -62°; N1-C2-C3-C4 -180°; C5-C6-C7-C8 -167°; C6-C7-C8-O9 121°; C7-C8-C10-C11 -178°", "delta_e_ev": 0.063}
{"conformer": "5", "shape": "H16-N1-C2-C3 179°; N1-C2-C3-C4 58°; C5-C6-C7-C8 66°; C6-C7-C8-O9 -21°; C7-C8-C10-C11 166°", "delta_e_ev": 0.066}